Distorted molecules: calculated positions (Å) and forces (kcal/mol/Å, ±0.2); atoms in the order of the SMILES, hydrogens last

## C=C[C@H](S)OC/C=C\C(=O)O

Energy above the relaxed shape: 5.2 kcal/mol

atom x y z Fx Fy Fz
C1 3.191 -1.227 -2.192 13.7 24.1 33.8
C2 2.083 -1.614 -1.574 -16.1 -40.4 -32.3
C3 1.500 -1.009 -0.367 -4.6 -7.8 7.2
S4 1.607 -2.159 1.086 6.1 15.8 0.6
O5 0.190 -0.643 -0.675 -2.5 9.2 -0.5
C6 -0.372 0.231 0.290 -12.3 -2.7 15.9
C7 -1.777 0.541 -0.153 28.9 -30.8 -34.0
C8 -2.649 1.337 0.413 -31.4 30.5 34.1
C9 -2.328 2.043 1.704 -40.6 -3.2 -51.7
O10 -1.303 1.934 2.283 34.3 0.0 30.0
O11 -3.347 2.858 2.080 12.3 -2.4 12.7
H12 3.787 -0.419 -1.745 -5.7 -5.5 -7.5
H13 3.633 -1.734 -3.007 0.6 -9.1 -17.3
H14 1.509 -2.471 -2.030 11.4 21.8 16.2
H15 2.080 -0.159 -0.052 7.1 11.9 4.0
H16 1.055 -3.163 0.445 -6.9 -13.6 -7.1
H17 -0.385 -0.284 1.260 -1.0 3.1 -1.7
H18 0.208 1.149 0.447 1.9 -4.0 -6.9
H19 -2.023 0.015 -1.089 -1.9 8.0 11.0
H20 -3.657 1.514 0.024 12.1 -4.4 0.2
H21 -3.045 3.255 2.916 -5.5 -0.7 -6.8

## Clc1ccc(C2=C[C@H](c3ccccc3)C2)cc1

Energy above the relaxed shape: 125.4 kcal/mol

atom x y z Fx Fy Fz
Cl1 2.144 -6.194 1.133 4.9 -22.1 -2.2
C2 1.481 -4.766 0.439 421.0 -47.0 -1.2
C3 0.365 -4.477 0.558 -472.2 90.6 -1.9
C4 -0.186 -3.199 0.085 116.9 59.1 21.4
C5 0.811 -2.057 -0.113 -91.7 -86.7 -40.6
C6 0.206 -0.764 -0.674 106.1 -99.1 53.7
C7 0.797 0.341 -1.060 118.1 28.8 -3.1
C8 -0.418 1.148 -1.209 -12.7 -95.6 -69.4
C9 -0.610 2.194 -0.320 -64.8 142.3 -123.7
C10 -1.172 3.430 -0.978 -12.9 -36.7 40.1
C11 -1.558 4.471 -0.194 36.4 33.5 29.4
C12 -1.192 4.489 1.212 -42.4 50.4 -67.8
C13 -0.730 3.406 1.750 55.1 -94.4 13.5
C14 -0.378 2.286 0.934 -4.3 5.3 97.5
C15 -1.119 -0.314 -0.723 -98.3 59.0 -14.1
C16 2.204 -2.528 -0.179 -82.9 135.1 -9.2
C17 2.504 -3.729 0.177 30.1 -97.3 4.9
H18 -0.513 -5.201 0.793 45.2 21.8 -1.3
H19 -1.224 -3.037 0.104 -24.6 5.8 -1.4
H20 1.978 0.635 -1.129 -71.7 -15.6 0.7
H21 -0.593 1.324 -2.319 -6.6 7.7 34.4
H22 -1.537 3.406 -1.980 8.1 -3.9 -17.0
H23 -1.847 5.453 -0.572 -9.4 -13.7 -7.3
H24 -1.315 5.387 1.744 -8.6 20.7 16.2
H25 -0.431 3.240 2.751 -1.1 13.4 24.7
H26 -0.065 1.384 1.355 19.3 -25.5 31.0
H27 -1.743 -0.205 0.215 20.6 -3.8 -20.1
H28 -1.777 -0.691 -1.529 7.2 -2.9 9.4
H29 2.842 -1.681 -0.410 18.8 -14.8 1.8
H30 3.563 -3.951 0.212 -3.6 -14.5 1.6